Vibrations (computed, gas phase, harmonic)

O=C(/C=C\Cl)CBr, C4H4BrClO

Vibrational wavenumbers, cm⁻¹: 47, 65, 133, 202, 318, 328, 468, 582, 654, 698, 728, 810, 850, 924, 968, 1118, 1218, 1234, 1305, 1380, 1466, 1646, 1727, 3122, 3184, 3202, 3218
Zero-point energy: 189 kJ/mol
Entropy at 298.15 K (vibrations below 60 cm^-1 counted as 60): 379.5 J/(mol K)
Rotational constants (GHz): 1.668, 1.107, 0.746

C#C[C@H]1C=C(c2ccc(F)cc2)C1, C12H9F

Vibrational wavenumbers, cm⁻¹: 41, 46, 105, 110, 181, 236, 301, 312, 378, 419, 452, 459, 505, 531, 539, 623, 643, 645, 647, 722, 766, 828, 832, 846, 859, 921, 958, 971, 976, 980, 1032, 1045, 1087, 1111, 1121, 1175, 1184, 1208, 1259, 1267, 1302, 1320, 1332, 1343, 1444, 1478, 1548, 1633, 1652, 1674, 2170, 3058, 3064, 3118, 3188, 3190, 3207, 3217, 3218, 3465
Zero-point energy: 442 kJ/mol
Entropy at 298.15 K (vibrations below 60 cm^-1 counted as 60): 437.0 J/(mol K)
Rotational constants (GHz): 3.012, 0.328, 0.311

N#CC/C=C/C=C/C=C\F, C8H8FN

Vibrational wavenumbers, cm⁻¹: 48, 58, 88, 130, 146, 202, 236, 294, 312, 357, 424, 478, 503, 665, 737, 763, 792, 882, 884, 919, 964, 971, 1014, 1024, 1044, 1152, 1183, 1231, 1240, 1266, 1324, 1327, 1339, 1371, 1427, 1473, 1643, 1702, 1706, 2302, 3047, 3081, 3144, 3156, 3164, 3176, 3192, 3237
Zero-point energy: 364 kJ/mol
Entropy at 298.15 K (vibrations below 60 cm^-1 counted as 60): 427.8 J/(mol K)
Rotational constants (GHz): 3.278, 0.416, 0.370

N#CC/C=C/C=C\C=C\F, C8H8FN

Vibrational wavenumbers, cm⁻¹: 45, 56, 113, 130, 162, 182, 234, 272, 317, 356, 405, 488, 519, 648, 665, 751, 826, 849, 885, 929, 965, 979, 1010, 1042, 1058, 1153, 1178, 1239, 1252, 1272, 1298, 1337, 1353, 1368, 1456, 1473, 1632, 1700, 1708, 2302, 3047, 3082, 3154, 3162, 3171, 3176, 3203, 3212
Zero-point energy: 364 kJ/mol
Entropy at 298.15 K (vibrations below 60 cm^-1 counted as 60): 426.8 J/(mol K)
Rotational constants (GHz): 2.202, 0.517, 0.420

CC(C)C[Si@](C)(CC(F)F)c1nc[nH]n1, C9H17F2N3Si

Vibrational wavenumbers, cm⁻¹: 19, 36, 45, 53, 69, 77, 106, 126, 146, 165, 185, 202, 231, 245, 260, 279, 281, 334, 392, 407, 430, 435, 484, 558, 566, 667, 680, 700, 727, 744, 766, 792, 831, 846, 851, 870, 932, 971, 974, 978, 981, 996, 1053, 1068, 1091, 1123, 1140, 1155, 1197, 1213, 1236, 1241, 1252, 1254, 1294, 1297, 1366, 1370, 1399, 1405, 1407, 1420, 1423, 1446, 1454, 1462, 1466, 1476, 1493, 1499, 1510, 1513, 1516, 2997, 3012, 3023, 3026, 3034, 3038, 3045, 3094, 3095, 3101, 3106, 3108, 3114, 3133, 3135, 3269, 3673
Zero-point energy: 686 kJ/mol
Entropy at 298.15 K (vibrations below 60 cm^-1 counted as 60): 569.7 J/(mol K)
Rotational constants (GHz): 0.525, 0.422, 0.311

C[C@]1(NC(=O)c2ccco2)CC[C@H]2NC[C@H](NN)[C@H]2[C@H](Cl)C1, C15H23ClN4O2

Vibrational wavenumbers, cm⁻¹: 21, 38, 44, 53, 77, 96, 130, 141, 154, 179, 191, 200, 209, 228, 240, 255, 267, 292, 303, 324, 329, 351, 378, 401, 427, 465, 477, 498, 501, 530, 554, 586, 604, 624, 627, 683, 743, 756, 771, 794, 823, 833, 852, 862, 876, 898, 899, 905, 925, 937, 942, 946, 959, 975, 989, 1015, 1024, 1026, 1053, 1072, 1092, 1102, 1110, 1133, 1140, 1152, 1158, 1168, 1174, 1189, 1201, 1223, 1233, 1240, 1254, 1258, 1272, 1282, 1295, 1301, 1307, 1326, 1332, 1338, 1364, 1372, 1378, 1394, 1402, 1407, 1410, 1416, 1418, 1447, 1486, 1491, 1501, 1505, 1510, 1519, 1522, 1524, 1561, 1642, 1692, 1731, 2910, 2976, 3030, 3036, 3040, 3040, 3047, 3076, 3079, 3084, 3096, 3109, 3114, 3128, 3147, 3265, 3281, 3293, 3447, 3504, 3520, 3556, 3626
Zero-point energy: 1009 kJ/mol
Entropy at 298.15 K (vibrations below 60 cm^-1 counted as 60): 618.0 J/(mol K)
Rotational constants (GHz): 0.448, 0.143, 0.135